# Proton affinities (computed, isolated molecules, 298.15 K, machine-learned potential, ±0.6 kcal/mol)

## COC(=O)c1cnoc1

ion formed          atom  proton affinity (kcal/mol)
COC(=O)c1c[nH+]oc1  N     199.2
COC(=[OH+])c1cnoc1  O     191.9
C[OH+]C(=O)c1cnoc1  O     170.7

## CCC1CC(NC(C)=O)CCC1O

ion formed                 atom  proton affinity (kcal/mol)
CCC1CC(NC(C)=[OH+])CCC1O   O     221.4
CCC1CC(NC(C)=O)CCC1[OH2+]  O     193.9

## O=Cc1ccc2c(c1S(=O)(=O)c1ncn[nH]1)CCCC2

ion formed                                  atom  proton affinity (kcal/mol)
O=Cc1ccc2c(c1S(=O)(=O)c1[nH]nc[nH+]1)CCCC2  N     220.5
O=Cc1ccc2c(c1S(=O)(=O)c1nc[nH+][nH]1)CCCC2  N     210.4
O=S(=O)(c1ncn[nH]1)c1c(C=[OH+])ccc2c1CCCC2  O     209.0

## CC(=O)c1ccnc(C(C)=O)n1

ion formed                  atom  proton affinity (kcal/mol)
CC(=O)c1ccnc(C(C)=O)[nH+]1  N     216.8
CC(=O)c1cc[nH+]c(C(C)=O)n1  N     215.5
CC(=O)c1ccnc(C(C)=[OH+])n1  O     204.6
CC(=O)c1nccc(C(C)=[OH+])n1  O     199.7